Calculated bond lengths and angles (gas phase, atoms numbered as in the SMILES, hydrogens last):

CS(=O)(=O)c1csc2c1[C@@H](S(C)(=O)=O)CCN2:

| bond | length (Å) |
| --- | --- |
| C1-S2 | 1.762 |
| S2=O3 | 1.433 |
| S2=O4 | 1.440 |
| S2-C5 | 1.758 |
| C5:C6 | 1.362 |
| C6:S7 | 1.715 |
| S7:C8 | 1.727 |
| C8:C9 | 1.373 |
| C9-C10 | 1.494 |
| C10-S11 | 1.829 |
| S11-C12 | 1.764 |
| S11=O13 | 1.438 |
| S11=O14 | 1.437 |
| C10-C15 | 1.531 |
| C15-C16 | 1.522 |
| C16-N17 | 1.461 |
| C9:C5 | 1.437 |
| N17-C8 | 1.381 |

| angle | value (degrees) |
| --- | --- |
| C1-S2-O3 | 107.4 |
| C1-S2-O4 | 108.4 |
| C1-S2-C5 | 105.2 |
| O3-S2-O4 | 119.7 |
| O3-S2-C5 | 107.5 |
| O4-S2-C5 | 107.7 |
| S2-C5-C6 | 119.1 |
| S2-C5-C9 | 127.0 |
| C6-C5-C9 | 113.8 |
| C5-C6-S7 | 111.4 |
| C6-S7-C8 | 91.8 |
| S7-C8-C9 | 112.4 |
| S7-C8-N17 | 121.6 |
| C9-C8-N17 | 125.8 |

CS(=O)(=O)c1csnc1C(F)(F)CCO:

| bond | length (Å) |
| --- | --- |
| C1-S2 | 1.760 |
| S2=O3 | 1.432 |
| S2=O4 | 1.437 |
| S2-C5 | 1.764 |
| C5:C6 | 1.374 |
| C6:S7 | 1.686 |
| S7:N8 | 1.638 |
| N8:C9 | 1.314 |
| C9-C10 | 1.515 |
| C10-F11 | 1.367 |
| C10-F12 | 1.361 |
| C10-C13 | 1.510 |
| C13-C14 | 1.520 |
| C14-O15 | 1.416 |
| C9:C5 | 1.430 |

| angle | value (degrees) |
| --- | --- |
| C1-S2-O3 | 107.5 |
| C1-S2-O4 | 108.8 |
| C1-S2-C5 | 106.2 |
| O3-S2-O4 | 119.4 |
| O3-S2-C5 | 106.0 |
| O4-S2-C5 | 108.3 |
| S2-C5-C6 | 117.8 |
| S2-C5-C9 | 131.7 |
| C6-C5-C9 | 110.0 |
| C5-C6-S7 | 109.1 |
| C6-S7-N8 | 95.6 |
| S7-N8-C9 | 110.1 |
| N8-C9-C10 | 115.5 |
| N8-C9-C5 | 115.2 |